Calculated bond dissociation enthalpies (gas phase, 298.15 K, from a machine-learned potential, ±2 kJ/mol):

**FC1CSCN1**

bond: radicals formed, bond dissociation enthalpy (kJ/mol)
- C-F: fluorine atom ([F]) + [CH]1CSCN1, 473.2
- C-H: F[C]1CSCN1 + hydrogen atom ([H]), 412.8
- N-H: FC1CSC[N]1 + hydrogen atom ([H]), 412.2
- C-H: FC1[CH]SCN1 + hydrogen atom ([H]), 382.5
- C-H: FC1CS[CH]N1 + hydrogen atom ([H]), 374.7

**OCc1ccc2ccc(-c3ccccc3)nc2c1**

- C-H: OCc1[c]c2nc(-c3ccccc3)ccc2cc1 + hydrogen atom ([H]), 480.6
- C-H: OCc1[c]cc2ccc(-c3ccccc3)nc2c1 + hydrogen atom ([H]), 476.0
- C-C: OCc1ccc2cc[c]nc2c1 + phenyl radical ([c]1ccccc1), 474.5
- C-H: OCc1ccc2ccc(-c3cc[c]cc3)nc2c1 + hydrogen atom ([H]), 472.0
- C-H: OCc1c[c]c2ccc(-c3ccccc3)nc2c1 + hydrogen atom ([H]), 471.4
- C-H: OCc1ccc2ccc(-c3c[c]ccc3)nc2c1 + hydrogen atom ([H]), 470.6
- C-H: OCc1ccc2[c]cc(-c3ccccc3)nc2c1 + hydrogen atom ([H]), 470.1
- C-H: OCc1ccc2c[c]c(-c3ccccc3)nc2c1 + hydrogen atom ([H]), 466.8
- C-H: OCc1ccc2ccc(-c3[c]cccc3)nc2c1 + hydrogen atom ([H]), 465.0
- O-H: [O]Cc1ccc2ccc(-c3ccccc3)nc2c1 + hydrogen atom ([H]), 441.1
- C-C: [CH2]O + [c]1ccc2ccc(-c3ccccc3)nc2c1, 416.9
- C-H: O[CH]c1ccc2ccc(-c3ccccc3)nc2c1 + hydrogen atom ([H]), 344.9
- C-O: hydroxyl radical ([OH]) + [CH2]c1ccc2ccc(-c3ccccc3)nc2c1, 338.5